# Isomers (computed, isolated molecules, 298.15 K)

## C16H11BrN2O (±1.3 kJ/mol)

isomer                                ΔH relative to the lowest isomer listed (kJ/mol)
CC(=O)c1cc(/C(C#Cc2ccccc2)=C\Br)cnn1  9.0
CC(=O)c1cc(/C(C#Cc2ccccc2)=C/Br)cnn1  0.0

## C10H16BrFO4 (±1.1 kJ/mol)

isomer                                    ΔH relative to the lowest isomer listed (kJ/mol)
COC(=O)[C@@H]1CCC[C@@H](OC)CO[C@]1(F)Br   10.0
COC(=O)[C@@H]1CCC[C@H](OC)CO[C@]1(F)Br    5.8
COC(=O)[C@@H]1CCC[C@H](OC)CO[C@@]1(F)Br   1.6
COC(=O)[C@@H]1CCC[C@@H](OC)CO[C@@]1(F)Br  0.0

## C14H17N (±1 kJ/mol)

isomer                       ΔH relative to the lowest isomer listed (kJ/mol)
C=CC/C(=C/c1ccc(N)cc1)C1CC1  2.1
C=CC/C(=C\c1ccc(N)cc1)C1CC1  0.0

## C11H10N4O3S (±3 kJ/mol)

isomer                              ΔH relative to the lowest isomer listed (kJ/mol)
O=S(=O)(Nc1ccccc1)c1cncc(/C=N/O)n1  156.7
NS(=O)(=O)c1nnccc1NC(=O)c1ccccc1    0.0

## C15H27N7O (±1.4 kJ/mol)

isomer                                             ΔH relative to the lowest isomer listed (kJ/mol)
Nc1nnnn1C[C@@H](CO)/N=C\N1CC[C@@H]2CCCCC[C@@H]2C1  36.0
Nc1nnnn1C[C@@H](CO)/N=C\N1CC[C@@H]2CCCCC[C@H]2C1   35.5
Nc1nnnn1C[C@@H](CO)/N=C/N1CC[C@H]2CCCCC[C@H]2C1    4.4
Nc1nnnn1C[C@@H](CO)/N=C/N1CC[C@@H]2CCCCC[C@H]2C1   0.0

## C10H15F2N5S (±1.2 kJ/mol)

isomer                                   ΔH relative to the lowest isomer listed (kJ/mol)
C[C@@H](c1cnnc(NN)n1)[C@]1(C(F)F)CCSC1   1.7
C[C@@H](c1cnnc(NN)n1)[C@@]1(C(F)F)CCSC1  0.0

## C4H2N6OS (±2 kJ/mol)

isomer                 ΔH relative to the lowest isomer listed (kJ/mol)
c1cc(Sc2nnno2)nnn1     151.1
C(=N\c1cnsn1)/c1nnno1  0.0

## C12H19N3O2S (±1.2 kJ/mol)

isomer                                                   ΔH relative to the lowest isomer listed (kJ/mol)
CC(=O)N[C@@]12CN[C@H]1[C@@H]1SCN[C@@H](C(C)=O)[C@@H]1C2  128.2
CC(=O)N[C@@]12CN[C@@H]1[C@@H]1SCN[C@H](C(C)=O)[C@@H]1C2  14.3
CC(=O)N[C@@]12CN[C@@H]1[C@H]1SCN[C@H](C(C)=O)[C@H]1C2    7.4
CC(=O)N[C@@]12CN[C@@H]1[C@@H]1SCN[C@H](C(C)=O)[C@H]1C2   0.0